Electron affinities of radicals (computed, isolated molecules, 298.15 K, from a machine-learned potential, ±0.02 eV)

radical	anion	electron affinity (eV)
[CH2]C(=O)OCC=NCS	[CH2-]C(=O)OCC=NCS	2.088
[CH2]C(=O)OC1OC1CCl	[CH2-]C(=O)OC1OC1CCl	2.321
CC(=O)OCC=NC[S]	CC(=O)OCC=NC[S-]	2.332